## Computed conformers (gas phase, atoms numbered as in the SMILES, hydrogens last, ±0.4 kJ/mol)

### CN[C@H]1CCO[C@H](C(=O)OC(C)C)CC1

conformer: shape | relative energy (kJ/mol)
1: C1-N2-C3-C4 65°; O6-C7-C8-O9 -27°; C7-C8-O10-C11 175°; C8-O10-C11-C12 156° | 0.0
2: C1-N2-C3-C4 67°; O6-C7-C8-O9 151°; C7-C8-O10-C11 180°; C8-O10-C11-C12 156° | 2.6
3: C1-N2-C3-C4 62°; O6-C7-C8-O9 158°; C7-C8-O10-C11 -177°; C8-O10-C11-C12 82° | 4.5
4: C1-N2-C3-C4 70°; O6-C7-C8-O9 153°; C7-C8-O10-C11 -178°; C8-O10-C11-C12 -81° | 11.8
5: C1-N2-C3-C4 79°; O6-C7-C8-O9 -132°; C7-C8-O10-C11 180°; C8-O10-C11-C12 -82° | 12.0

### CN[C@H]1CCO[C@@H](C(=O)OC(C)C)CC1

1: C1-N2-C3-C4 67°; O6-C7-C8-O9 -154°; C7-C8-O10-C11 179°; C8-O10-C11-C12 82° | 0.0
2: C1-N2-C3-C4 67°; O6-C7-C8-O9 -159°; C7-C8-O10-C11 179°; C8-O10-C11-C12 81° | 0.0
3: C1-N2-C3-C4 67°; O6-C7-C8-O9 25°; C7-C8-O10-C11 -174°; C8-O10-C11-C12 79° | 0.3
4: C1-N2-C3-C4 168°; O6-C7-C8-O9 -147°; C7-C8-O10-C11 178°; C8-O10-C11-C12 82° | 1.4
5: C1-N2-C3-C4 -65°; O6-C7-C8-O9 -160°; C7-C8-O10-C11 177°; C8-O10-C11-C12 156° | 6.3